**Tautomers, calculated (gas phase, 298.15 K, ±0.03 eV)**

tautomer A                      tautomer B                      ΔH (A to B) (eV)  ΔG (A to B) (eV)
CNC1(C)CCC([N+](=O)[O-])CC1C=O  CNC1(C)CCC(=[N+]([O-])O)CC1=CO  0.860             0.835
CNC1(C)CCC([N+](=O)[O-])CC1C=O  CNC1(C)CCC([N+](=O)[O-])CC1=CO  0.294             0.305
CNC1(C)CCC([N+](=O)[O-])CC1C=O  CNC1(C)CCC(=[N+]([O-])O)CC1C=O  0.542             0.511
CNC1(NC(=O)c2cncnc2)CCCCC1      CNC1(N=C(O)c2cncnc2)CCCCC1      0.336             0.369
CNC1(NC(C)=O)CC1                CNC1(N=C(C)O)CC1                0.443             0.494
CNC1(NC(C)=O)CC1                C=C(O)NC1(NC)CC1                1.016             1.054